## Calculated bond dissociation enthalpy by substituent (isolated molecules, 298.15 K, ±3 kJ/mol)

substituent: molecule; product; bond dissociation enthalpy (kJ/mol)
- methoxy: CONC(=S)Nc1ccc(C(F)(F)F)cc1; CON[C]=S + [NH]c1ccc(C(F)(F)F)cc1; 325.5
- hydroxymethyl: OCNC(=S)Nc1ccc(C(F)(F)F)cc1; OCN[C]=S + [NH]c1ccc(C(F)(F)F)cc1; 334.2
- acetyl: CC(=O)NC(=S)Nc1ccc(C(F)(F)F)cc1; CC(=O)N[C]=S + [NH]c1ccc(C(F)(F)F)cc1; 346.7
- cyclopropyl: FC(F)(F)c1ccc(NC(=S)NC2CC2)cc1; [NH]c1ccc(C(F)(F)F)cc1 + S=[C]NC1CC1; 325.3
- cyclobutyl: FC(F)(F)c1ccc(NC(=S)NC2CCC2)cc1; [NH]c1ccc(C(F)(F)F)cc1 + S=[C]NC1CCC1; 325.5
- H: NC(=S)Nc1ccc(C(F)(F)F)cc1; N[C]=S + [NH]c1ccc(C(F)(F)F)cc1; 328.6
- methylsulfonyl: CS(=O)(=O)NC(=S)Nc1ccc(C(F)(F)F)cc1; CS(=O)(=O)N[C]=S + [NH]c1ccc(C(F)(F)F)cc1; 338.6
- methoxymethyl: COCNC(=S)Nc1ccc(C(F)(F)F)cc1; COCN[C]=S + [NH]c1ccc(C(F)(F)F)cc1; 326.2